Tautomers, computed (gas phase, 298.15 K, ±0.5 kcal/mol)

tautomer A	tautomer B	ΔH (A to B) (kcal/mol)	ΔG (A to B) (kcal/mol)	B at equilibrium (%)
C=Cc1cccc2cc(O)[nH]c12	C=Cc1cccc2c1N=C(O)C2	-2.1	-2.1	97
C=Cc1cccc2cc(O)[nH]c12	CC=c1cccc2c1=NC(=O)C2	10.6	10.1	<1
C=Cc1cccc2cc(O)[nH]c12	CC=c1cccc2c1=NC(O)=C2	18.4	18.1	<1
C=Cc1cccc2cc(O)[nH]c12	C=Cc1cccc2c1NC(=O)C2	-12.7	-12.6	>99
C=Cc1cccc2cc(OC(C)=O)[nH]c12	C=Cc1cccc2cc(OC(=C)O)[nH]c12	26.5	26.9	<1
C=Cc1cccc2cc(S)[nH]c12	CC=c1cccc2c1=NC(=S)C2	21.9	21.8	<1
C=Cc1cccc2cc(S)[nH]c12	CC=c1cccc2c1=NC(S)=C2	23.1	22.5	<1
C=Cc1cccc2cc(S)[nH]c12	C=Cc1cccc2c1NC(=S)C2	-2.1	-1.6	94
C=Cc1cccc2cc(S)[nH]c12	C=Cc1cccc2c1N=C(S)C2	4.6	4.6	<1
CC(=O)Nc1cc2cccc(C(=O)O)c2[nH]1	CC(O)=NC1=Nc2c(cccc2C(=O)O)C1	13.1	13.7	<1
CC(=O)Nc1cc2cccc(C(=O)O)c2[nH]1	CC(=O)N=C1Cc2cccc(C(=O)O)c2N1	5.7	6.1	<1
CC(=O)Nc1cc2cccc(C(=O)O)c2[nH]1	CC(=O)NC1=Nc2c(cccc2C(=O)O)C1	4.9	5.0	<1